Enthalpies of homolysis, calculated (isolated molecules, 298.15 K, some bonds left out, ±0.5 kcal/mol):

**FC(F)(F)n1ccnc1NCC1CCC1**

bond: radicals formed; enthalpy of homolysis (kcal/mol)
- C-F: fluorine atom, [F] + F[C](F)n1ccnc1NCC1CCC1; 123.9
- C-H: FC(F)(F)n1[c]cnc1NCC1CCC1 + hydrogen atom, [H]; 120.1
- C-H: FC(F)(F)n1c[c]nc1NCC1CCC1 + hydrogen atom, [H]; 118.0
- C-N: FC(F)(F)n1[c]ncc1 + [NH]CC1CCC1; 109.4
- C-H: FC(F)(F)n1ccnc1NCC1[CH]CC1 + hydrogen atom, [H]; 100.3
- C-H: FC(F)(F)n1ccnc1NCC1C[CH]C1 + hydrogen atom, [H]; 99.9
- C-H: FC(F)(F)n1ccnc1NC[C]1CCC1 + hydrogen atom, [H]; 99.1
- C-H: FC(F)(F)n1ccnc1N[CH]C1CCC1 + hydrogen atom, [H]; 92.9
- N-H: FC(F)(F)n1ccnc1[N]CC1CCC1 + hydrogen atom, [H]; 85.3
- C-C: [CH2]Nc1nccn1C(F)(F)F + [CH]1CCC1; 85.1
- C-N: F[C](F)F + C1=CN=C(NCC2CCC2)[N]1; 71.4
- C-N: [NH]c1nccn1C(F)(F)F + [CH2]C1CCC1; 69.6

**FC(F)(F)n1cnnc1**

- C-F: fluorine atom, [F] + F[C](F)n1cnnc1; 124.4
- C-H: FC(F)(F)n1[c]nnc1 + hydrogen atom, [H]; 119.8
- C-N: F[C](F)F + C1=NN=C[N]1; 92.8

**FC(F)(F)n1cnnn1**

- C-F: fluorine atom, [F] + F[C](F)n1cnnn1; 126.1
- C-H: FC(F)(F)n1[c]nnn1 + hydrogen atom, [H]; 122.2
- C-N: F[C](F)F + C1=NN=N[N]1; 98.9

**FC(F)(F)n1ncnn1**

- C-F: fluorine atom, [F] + F[C](F)n1ncnn1; 126.0
- C-H: FC(F)(F)n1n[c]nn1 + hydrogen atom, [H]; 122.4
- C-N: F[C](F)F + C1=N[N]N=N1; 99.4

**FC(F)(F)n1nnnc1Cl**

- C-F: fluorine atom, [F] + F[C](F)n1nnnc1Cl; 124.3
- C-Cl: FC(F)(F)n1[c]nnn1 + chlorine atom, [Cl]; 98.9
- C-N: F[C](F)F + ClC1=NN=N[N]1; 91.4

**FC(F)(NCC12CCCC1CCOCN2)n1ccnc1**

- C-H: FC(F)(NCC12CCCC1CCOCN2)n1[c]cnc1 + hydrogen atom, [H]; 120.8
- C-F: fluorine atom, [F] + F[C](NCC12CCCC1CCOCN2)n1ccnc1; 120.2
- C-H: FC(F)(NCC12CCCC1CCOCN2)n1[c]ncc1 + hydrogen atom, [H]; 117.6
- C-H: FC(F)(NCC12CCCC1CCOCN2)n1c[c]nc1 + hydrogen atom, [H]; 115.4
- N-H: FC(F)([N]CC12CCCC1CCOCN2)n1ccnc1 + hydrogen atom, [H]; 101.5
- C-H: FC(F)(NCC12[CH]CCC1CCOCN2)n1ccnc1 + hydrogen atom, [H]; 98.1
- C-H: FC(F)(NCC12C[CH]CC1CCOCN2)n1ccnc1 + hydrogen atom, [H]; 96.7
- C-N: F[C](F)n1ccnc1 + [NH]CC12CCCC1CCOCN2; 96.7
- C-H: FC(F)(NCC12CC[CH]C1CCOCN2)n1ccnc1 + hydrogen atom, [H]; 96.4
- C-H: FC(F)(NCC12CCCC1[CH]COCN2)n1ccnc1 + hydrogen atom, [H]; 96.0
- C-H: FC(F)(NCC12CCCC1C[CH]OCN2)n1ccnc1 + hydrogen atom, [H]; 95.4
- N-H: FC(F)(NCC12CCCC1CCOC[N]2)n1ccnc1 + hydrogen atom, [H]; 94.6
- C-H: FC(F)(NCC12CCCC1CCO[CH]N2)n1ccnc1 + hydrogen atom, [H]; 93.9
- C-H: FC(F)(NCC12CCC[C]1CCOCN2)n1ccnc1 + hydrogen atom, [H]; 93.7
- C-N: [NH]C(F)(F)n1ccnc1 + [CH2]C12CCCC1CCOCN2; 93.4
- C-H: FC(F)(N[CH]C12CCCC1CCOCN2)n1ccnc1 + hydrogen atom, [H]; 92.5
- C-N: F[C](F)NCC12CCCC1CCOCN2 + C1=CN=C[N]1; 85.6
- C-C: [CH2]NC(F)(F)n1ccnc1 + C1C[C]2NCOCCC2C1; 76.2

**FC(F)(S)c1nnno1**

- C-F: fluorine atom, [F] + F[C](S)c1nnno1; 99.9
- S-H: FC(F)([S])c1nnno1 + hydrogen atom, [H]; 91.2
- C-S: F[C](F)c1nnno1 + sulfanyl radical, [SH]; 68.6

**FC(F)C(Cn1cnnc1)c1cnsc1**

- C-F: fluorine atom, [F] + F[CH]C(Cn1cnnc1)c1cnsc1; 120.3
- C-H: FC(F)C(Cn1[c]nnc1)c1cnsc1 + hydrogen atom, [H]; 118.4
- C-H: FC(F)C(Cn1cnnc1)c1[c]snc1 + hydrogen atom, [H]; 117.8
- C-H: FC(F)C(Cn1cnnc1)c1[c]nsc1 + hydrogen atom, [H]; 111.1
- C-C: FC(F)[CH]Cn1cnnc1 + [c]1cnsc1; 108.0
- C-H: F[C](F)C(Cn1cnnc1)c1cnsc1 + hydrogen atom, [H]; 101.8
- C-H: FC(F)C([CH]n1cnnc1)c1cnsc1 + hydrogen atom, [H]; 98.1
- C-H: FC(F)[C](Cn1cnnc1)c1cnsc1 + hydrogen atom, [H]; 91.2
- C-N: [CH2]C(c1cnsc1)C(F)F + C1=NN=C[N]1; 88.6
- C-C: F[CH]F + [CH](Cn1cnnc1)c1cnsc1; 83.8
- C-C: FC(F)[CH]c1cnsc1 + [CH2]n1cnnc1; 75.1